Conformers (calculated, gas phase, atoms numbered as in the SMILES, hydrogens last, machine-learned potential, ±0.004 eV)

COC(=O)[C@@H](O)CCc1ncc(B(O)O)nn1

conformer: shape, relative energy (eV)
- 1: C1-O2-C3-O4 0°; O2-C3-C5-O6 172°; C3-C5-O6-H22 8°; C3-C5-C7-C8 172°; C5-C7-C8-C9 63°; hydrogen bond O6-H···O4 2.04 Å; hydrogen bond O15-H···N16 2.27 Å, 0.000
- 2: C1-O2-C3-O4 -2°; O2-C3-C5-O6 156°; C3-C5-O6-H22 27°; C3-C5-C7-C8 52°; C5-C7-C8-C9 57°; hydrogen bond O6-H···O4 2.17 Å; hydrogen bond O15-H···N16 2.30 Å, 0.043
- 3: C1-O2-C3-O4 -1°; O2-C3-C5-O6 161°; C3-C5-O6-H22 19°; C3-C5-C7-C8 71°; C5-C7-C8-C9 174°; hydrogen bond O6-H···O4 2.08 Å; hydrogen bond O14-H···N16 2.29 Å, 0.043
- 4: C1-O2-C3-O4 -1°; O2-C3-C5-O6 163°; C3-C5-O6-H22 17°; C3-C5-C7-C8 73°; C5-C7-C8-C9 179°; hydrogen bond O6-H···O4 2.07 Å; hydrogen bond O15-H···N16 2.29 Å, 0.047
- 5: C1-O2-C3-O4 -1°; O2-C3-C5-O6 -29°; C3-C5-O6-H22 42°; C3-C5-C7-C8 176°; C5-C7-C8-C9 177°; hydrogen bond O15-H···N16 2.29 Å, 0.100

COC(=O)[C@@H](O)Cc1ccnc(N(C)CC(N)=O)n1

- 1: C1-O2-C3-O4 -1°; O2-C3-C5-O6 166°; C3-C5-O6-H24 71°; C3-C5-C7-C8 -54°; C5-C7-C8-C9 129°; hydrogen bond O6-H···N19 2.01 Å; hydrogen bond N17-H···N11 2.17 Å, 0.000
- 2: C1-O2-C3-O4 -1°; O2-C3-C5-O6 168°; C3-C5-O6-H24 71°; C3-C5-C7-C8 -53°; C5-C7-C8-C9 131°; hydrogen bond O6-H···N19 2.01 Å, 0.036
- 3: C1-O2-C3-O4 -1°; O2-C3-C5-O6 170°; C3-C5-O6-H24 10°; C3-C5-C7-C8 71°; C5-C7-C8-C9 -125°; hydrogen bond O6-H···O4 2.05 Å; hydrogen bond N17-H···N11 2.16 Å, 0.038
- 4: C1-O2-C3-O4 1°; O2-C3-C5-O6 -174°; C3-C5-O6-H24 -12°; C3-C5-C7-C8 75°; C5-C7-C8-C9 -144°; hydrogen bond O6-H···O4 2.06 Å, 0.077
- 5: C1-O2-C3-O4 -1°; O2-C3-C5-O6 172°; C3-C5-O6-H24 6°; C3-C5-C7-C8 169°; C5-C7-C8-C9 50°; hydrogen bond O6-H···O4 2.03 Å, 0.092

COC(=O)[C@@H](O)N1CSCC[C@@H]1C

- 1: C1-O2-C3-O4 -1°; O2-C3-C5-O6 144°; C3-C5-O6-H18 65°; C3-C5-N7-C8 -53°; C5 on N7 axial; C13 on C12 equatorial, 0.000
- 2: C1-O2-C3-O4 -1°; O2-C3-C5-O6 -31°; C3-C5-O6-H18 70°; C3-C5-N7-C8 -53°; C5 on N7 axial; C13 on C12 equatorial, 0.044
- 3: C1-O2-C3-O4 -2°; O2-C3-C5-O6 -177°; C3-C5-O6-H18 -7°; C3-C5-N7-C8 158°; C5 on N7 equatorial; C13 on C12 equatorial; hydrogen bond O6-H···O4 2.04 Å, 0.100
- 4: C1-O2-C3-O4 0°; O2-C3-C5-O6 -22°; C3-C5-O6-H18 171°; C3-C5-N7-C8 -56°; C5 on N7 equatorial; C13 on C12 equatorial, 0.164
- 5: C1-O2-C3-O4 0°; O2-C3-C5-O6 -20°; C3-C5-O6-H18 16°; C3-C5-N7-C8 -60°; C5 on N7 equatorial; C13 on C12 equatorial, 0.206

COC(=O)[C@@H](O)N1CSCC[C@H]1C

- 1: C1-O2-C3-O4 -1°; O2-C3-C5-O6 174°; C3-C5-O6-H18 7°; C3-C5-N7-C8 -58°; C5 on N7 equatorial; C13 on C12 equatorial; hydrogen bond O6-H···O4 2.04 Å, 0.000
- 2: C1-O2-C3-O4 -1°; O2-C3-C5-O6 141°; C3-C5-O6-H18 67°; C3-C5-N7-C8 -56°; C5 on N7 axial; C13 on C12 axial, 0.002
- 3: C1-O2-C3-O4 0°; O2-C3-C5-O6 -32°; C3-C5-O6-H18 71°; C3-C5-N7-C8 -54°; C5 on N7 axial; C13 on C12 axial, 0.051
- 4: C1-O2-C3-O4 -8°; O2-C3-C5-O6 143°; C3-C5-O6-H18 23°; C3-C5-N7-C8 72°; C5 on N7 axial; C13 on C12 axial; hydrogen bond O6-H···O4 2.17 Å, 0.072
- 5: C1-O2-C3-O4 -2°; O2-C3-C5-O6 133°; C3-C5-O6-H18 52°; C3-C5-N7-C8 34°; C5 on N7 axial; C13 on C12 equatorial, 0.130

COC(=O)[C@@H](O)c1[nH]nnc1C#N

- 1: C1-O2-C3-O4 -1°; O2-C3-C5-O6 180°; C3-C5-O6-H18 -4°; C3-C5-C7-N8 -114°; hydrogen bond O6-H···O4 2.02 Å, 0.000
- 2: C1-O2-C3-O4 -2°; O2-C3-C5-O6 171°; C3-C5-O6-H18 16°; C3-C5-C7-N8 66°; hydrogen bond O6-H···O4 2.12 Å, 0.156
- 3: C1-O2-C3-O4 -1°; O2-C3-C5-O6 172°; C3-C5-O6-H18 14°; C3-C5-C7-N8 71°; hydrogen bond O6-H···O4 2.11 Å, 0.156

COC(=O)[C@@H](O)c1cc(OC)cc2ncccc12

- 1: C1-O2-C3-O4 -1°; O2-C3-C5-O6 -179°; C3-C5-O6-H23 -11°; C3-C5-C7-C8 117°; C8-C9-O10-C11 180°; hydrogen bond O6-H···O4 2.06 Å, 0.000
- 2: C1-O2-C3-O4 -2°; O2-C3-C5-O6 172°; C3-C5-O6-H23 5°; C3-C5-C7-C8 -93°; C8-C9-O10-C11 -179°; hydrogen bond O6-H···O4 2.02 Å, 0.007
- 3: C1-O2-C3-O4 -2°; O2-C3-C5-O6 158°; C3-C5-O6-H23 30°; C3-C5-C7-C8 -10°; C8-C9-O10-C11 -180°; hydrogen bond O6-H···O4 2.16 Å, 0.033